Vibrations of C/N=C(\CCc1ccccc1)c1ccc(Cl)cc1, C16H16ClN, calculated (gas phase, harmonic)

Vibrational wavenumbers, cm⁻¹: 19, 37, 44, 60, 72, 100, 104, 158, 164, 224, 277, 309, 314, 328, 362, 380, 412, 416, 461, 492, 506, 510, 562, 628, 640, 652, 658, 712, 734, 760, 770, 780, 837, 856, 861, 909, 921, 953, 969, 988, 994, 999, 1006, 1019, 1032, 1044, 1050, 1087, 1092, 1110, 1121, 1125, 1160, 1170, 1179, 1197, 1200, 1212, 1238, 1310, 1321, 1326, 1330, 1350, 1367, 1374, 1426, 1432, 1487, 1489, 1496, 1509, 1520, 1530, 1534, 1612, 1632, 1640, 1654, 1688, 3015, 3047, 3060, 3083, 3096, 3119, 3129, 3165, 3169, 3186, 3195, 3198, 3204, 3207, 3215, 3218
Zero-point energy: 732 kJ/mol
Entropy at 298.15 K (vibrations below 60 cm^-1 counted as 60): 544.9 J/(mol K)
Rotational constants (GHz): 0.822, 0.179, 0.173